Computed isomers (isolated molecules, 298.15 K)

C4H10BNO5S (±2 kJ/mol)

{"isomer": "CS(=O)(=O)CC(=N)OCB(O)O", "relative_enthalpy_kj_per_mol": 79.5}
{"isomer": "CS(=O)(=O)CC(=O)NCB(O)O", "relative_enthalpy_kj_per_mol": 0.0}

C14H22BrNO2S (±1.2 kJ/mol)

{"isomer": "C=C[C@@H]1CC[C@@]2(SC)[C@H]([C@@H]1C(=O)OC)[C@H](C)[C@]2(N)Br", "relative_enthalpy_kj_per_mol": 58.2}
{"isomer": "C=C[C@@H]1CC[C@@]2(SC)[C@H]([C@@H]1C(=O)OC)[C@@H](C)[C@]2(N)Br", "relative_enthalpy_kj_per_mol": 42.6}
{"isomer": "C=C[C@@H]1CC[C@@]2(SC)[C@@H]([C@@H]1C(=O)OC)[C@H](C)[C@]2(N)Br", "relative_enthalpy_kj_per_mol": 20.2}
{"isomer": "C=C[C@@H]1CC[C@@]2(SC)[C@@H]([C@H]1C(=O)OC)[C@H](C)[C@@]2(N)Br", "relative_enthalpy_kj_per_mol": 0.0}

C13H16O2 (±1 kJ/mol)

{"isomer": "C=C(CCO)CO/C=C/c1ccccc1", "relative_enthalpy_kj_per_mol": 1.3}
{"isomer": "C=C(CCO)CO/C=C\\c1ccccc1", "relative_enthalpy_kj_per_mol": 0.0}

C16H27F3N2O2S (±1.4 kJ/mol)

{"isomer": "C[C@@H]([C@H]1NC[C@@](N)(OC(F)(F)F)CS1)[C@@]12CCCC[C@H]1CCCO2", "relative_enthalpy_kj_per_mol": 23.3}
{"isomer": "C[C@@H]([C@@H]1NC[C@](N)(OC(F)(F)F)CS1)[C@@]12CCCC[C@@H]1CCCO2", "relative_enthalpy_kj_per_mol": 11.2}
{"isomer": "C[C@@H]([C@@H]1NC[C@](N)(OC(F)(F)F)CS1)[C@@]12CCCC[C@H]1CCCO2", "relative_enthalpy_kj_per_mol": 0.8}
{"isomer": "C[C@@H]([C@@H]1NC[C@](N)(OC(F)(F)F)CS1)[C@]12CCCC[C@H]1CCCO2", "relative_enthalpy_kj_per_mol": 0.0}